Computed effects of one substituent (gas phase, 298.15 K, ±2 kJ/mol):

Bond dissociation enthalpy

substituent      molecule                                 product                                          bond dissociation enthalpy (kJ/mol)
carbamoyl        NC(=O)CNS(=O)(=O)c1cccc(C(=O)O)c1        NC(=O)CNS(=O)(=O)c1cc[c]c(C(=O)O)c1 + [H]        473
formyl           O=CCNS(=O)(=O)c1cccc(C(=O)O)c1           O=CCNS(=O)(=O)c1cc[c]c(C(=O)O)c1 + [H]           475
aminomethyl      NCCNS(=O)(=O)c1cccc(C(=O)O)c1            NCCNS(=O)(=O)c1cc[c]c(C(=O)O)c1 + [H]            478
acetoxy          CC(=O)OCNS(=O)(=O)c1cccc(C(=O)O)c1       CC(=O)OCNS(=O)(=O)c1cc[c]c(C(=O)O)c1 + [H]       478
methoxycarbonyl  COC(=O)CNS(=O)(=O)c1cccc(C(=O)O)c1       COC(=O)CNS(=O)(=O)c1cc[c]c(C(=O)O)c1 + [H]       478
acetyl           CC(=O)CNS(=O)(=O)c1cccc(C(=O)O)c1        CC(=O)CNS(=O)(=O)c1cc[c]c(C(=O)O)c1 + [H]        478
acetamido        CC(=O)NCNS(=O)(=O)c1cccc(C(=O)O)c1       CC(=O)NCNS(=O)(=O)c1cc[c]c(C(=O)O)c1 + [H]       478
dimethylamino    CN(C)CNS(=O)(=O)c1cccc(C(=O)O)c1         CN(C)CNS(=O)(=O)c1cc[c]c(C(=O)O)c1 + [H]         479
cyclopropyl      O=C(O)c1cccc(S(=O)(=O)NCC2CC2)c1         O=C(O)c1[c]ccc(S(=O)(=O)NCC2CC2)c1 + [H]         479
tert-butyl       CC(C)(C)CNS(=O)(=O)c1cccc(C(=O)O)c1      CC(C)(C)CNS(=O)(=O)c1cc[c]c(C(=O)O)c1 + [H]      479
vinyl            C=CCNS(=O)(=O)c1cccc(C(=O)O)c1           C=CCNS(=O)(=O)c1cc[c]c(C(=O)O)c1 + [H]           479
H                CNS(=O)(=O)c1cccc(C(=O)O)c1              CNS(=O)(=O)c1cc[c]c(C(=O)O)c1 + [H]              479
methyl           CCNS(=O)(=O)c1cccc(C(=O)O)c1             CCNS(=O)(=O)c1cc[c]c(C(=O)O)c1 + [H]             479
cyano            N#CCNS(=O)(=O)c1cccc(C(=O)O)c1           N#CCNS(=O)(=O)c1cc[c]c(C(=O)O)c1 + [H]           479
methylthio       CSCNS(=O)(=O)c1cccc(C(=O)O)c1            CSCNS(=O)(=O)c1cc[c]c(C(=O)O)c1 + [H]            479
bromo            O=C(O)c1cccc(S(=O)(=O)NCBr)c1            O=C(O)c1[c]ccc(S(=O)(=O)NCBr)c1 + [H]            479
trifluoromethyl  O=C(O)c1cccc(S(=O)(=O)NCC(F)(F)F)c1      O=C(O)c1[c]ccc(S(=O)(=O)NCC(F)(F)F)c1 + [H]      479
methylsulfonyl   CS(=O)(=O)CNS(=O)(=O)c1cccc(C(=O)O)c1    CS(=O)(=O)CNS(=O)(=O)c1cc[c]c(C(=O)O)c1 + [H]    479
amino            NCNS(=O)(=O)c1cccc(C(=O)O)c1             NCNS(=O)(=O)c1cc[c]c(C(=O)O)c1 + [H]             479
ethyl            CCCNS(=O)(=O)c1cccc(C(=O)O)c1            CCCNS(=O)(=O)c1cc[c]c(C(=O)O)c1 + [H]            479
hydroxymethyl    O=C(O)c1cccc(S(=O)(=O)NCCO)c1            O=C(O)c1[c]ccc(S(=O)(=O)NCCO)c1 + [H]            479
isopropyl        CC(C)CNS(=O)(=O)c1cccc(C(=O)O)c1         CC(C)CNS(=O)(=O)c1cc[c]c(C(=O)O)c1 + [H]         479
nitro            O=C(O)c1cccc(S(=O)(=O)NC[N+](=O)[O-])c1  O=C(O)c1[c]ccc(S(=O)(=O)NC[N+](=O)[O-])c1 + [H]  480
methoxy          COCNS(=O)(=O)c1cccc(C(=O)O)c1            COCNS(=O)(=O)c1cc[c]c(C(=O)O)c1 + [H]            480
mercapto         O=C(O)c1cccc(S(=O)(=O)NCS)c1             O=C(O)c1[c]ccc(S(=O)(=O)NCS)c1 + [H]             482
ethynyl          C#CCNS(=O)(=O)c1cccc(C(=O)O)c1           C#CCNS(=O)(=O)c1cc[c]c(C(=O)O)c1 + [H]           482
carboxy          O=C(O)CNS(=O)(=O)c1cccc(C(=O)O)c1        O=C(O)CNS(=O)(=O)c1cc[c]c(C(=O)O)c1 + [H]        483
fluoro           O=C(O)c1cccc(S(=O)(=O)NCF)c1             O=C(O)c1[c]ccc(S(=O)(=O)NCF)c1 + [H]             483
chloro           O=C(O)c1cccc(S(=O)(=O)NCCl)c1            O=C(O)c1[c]ccc(S(=O)(=O)NCCl)c1 + [H]            483
hydroxy          O=C(O)c1cccc(S(=O)(=O)NCO)c1             O=C(O)c1[c]ccc(S(=O)(=O)NCO)c1 + [H]             483

substituent      molecule                             product                                      bond dissociation enthalpy (kJ/mol)
dimethylamino    CC(C)c1nc2ccc(N(C)C)cc2[nH]1         CC(C)c1nc2[c]cc(N(C)C)cc2[nH]1 + [H]         477
tert-butyl       CC(C)c1nc2ccc(C(C)(C)C)cc2[nH]1      CC(C)c1nc2[c]cc(C(C)(C)C)cc2[nH]1 + [H]      477
isopropyl        CC(C)c1ccc2nc(C(C)C)[nH]c2c1         CC(C)c1c[c]c2nc(C(C)C)[nH]c2c1 + [H]         477
amino            CC(C)c1nc2ccc(N)cc2[nH]1             CC(C)c1nc2[c]cc(N)cc2[nH]1 + [H]             478
cyclopropyl      CC(C)c1nc2ccc(C3CC3)cc2[nH]1         CC(C)c1nc2[c]cc(C3CC3)cc2[nH]1 + [H]         478
methyl           Cc1ccc2nc(C(C)C)[nH]c2c1             Cc1c[c]c2nc(C(C)C)[nH]c2c1 + [H]             478
ethyl            CCc1ccc2nc(C(C)C)[nH]c2c1            CCc1c[c]c2nc(C(C)C)[nH]c2c1 + [H]            478
aminomethyl      CC(C)c1nc2ccc(CN)cc2[nH]1            CC(C)c1nc2[c]cc(CN)cc2[nH]1 + [H]            478
vinyl            C=Cc1ccc2nc(C(C)C)[nH]c2c1           C=Cc1c[c]c2nc(C(C)C)[nH]c2c1 + [H]           478
methoxy          COc1ccc2nc(C(C)C)[nH]c2c1            COc1c[c]c2nc(C(C)C)[nH]c2c1 + [H]            478
methylthio       CSc1ccc2nc(C(C)C)[nH]c2c1            CSc1c[c]c2nc(C(C)C)[nH]c2c1 + [H]            478
phenyl           CC(C)c1nc2ccc(-c3ccccc3)cc2[nH]1     CC(C)c1nc2[c]cc(-c3ccccc3)cc2[nH]1 + [H]     478
mercapto         CC(C)c1nc2ccc(S)cc2[nH]1             CC(C)c1nc2[c]cc(S)cc2[nH]1 + [H]             478
H                CC(C)c1nc2ccccc2[nH]1                CC(C)c1nc2[c]cccc2[nH]1 + [H]                478
hydroxymethyl    CC(C)c1nc2ccc(CO)cc2[nH]1            CC(C)c1nc2[c]cc(CO)cc2[nH]1 + [H]            479
hydroxy          CC(C)c1nc2ccc(O)cc2[nH]1             CC(C)c1nc2[c]cc(O)cc2[nH]1 + [H]             479
acetamido        CC(=O)Nc1ccc2nc(C(C)C)[nH]c2c1       CC(=O)Nc1c[c]c2nc(C(C)C)[nH]c2c1 + [H]       479
bromo            CC(C)c1nc2ccc(Br)cc2[nH]1            CC(C)c1nc2[c]cc(Br)cc2[nH]1 + [H]            479
carbamoyl        CC(C)c1nc2ccc(C(N)=O)cc2[nH]1        CC(C)c1nc2[c]cc(C(N)=O)cc2[nH]1 + [H]        480
ethynyl          C#Cc1ccc2nc(C(C)C)[nH]c2c1           C#Cc1c[c]c2nc(C(C)C)[nH]c2c1 + [H]           480
acetyl           CC(=O)c1ccc2nc(C(C)C)[nH]c2c1        CC(=O)c1c[c]c2nc(C(C)C)[nH]c2c1 + [H]        480
chloro           CC(C)c1nc2ccc(Cl)cc2[nH]1            CC(C)c1nc2[c]cc(Cl)cc2[nH]1 + [H]            480
methoxycarbonyl  COC(=O)c1ccc2nc(C(C)C)[nH]c2c1       COC(=O)c1c[c]c2nc(C(C)C)[nH]c2c1 + [H]       480
acetoxy          CC(=O)Oc1ccc2nc(C(C)C)[nH]c2c1       CC(=O)Oc1c[c]c2nc(C(C)C)[nH]c2c1 + [H]       480
fluoro           CC(C)c1nc2ccc(F)cc2[nH]1             CC(C)c1nc2[c]cc(F)cc2[nH]1 + [H]             480
carboxy          CC(C)c1nc2ccc(C(=O)O)cc2[nH]1        CC(C)c1nc2[c]cc(C(=O)O)cc2[nH]1 + [H]        480
formyl           CC(C)c1nc2ccc(C=O)cc2[nH]1           CC(C)c1nc2[c]cc(C=O)cc2[nH]1 + [H]           480
methylsulfonyl   CC(C)c1nc2ccc(S(C)(=O)=O)cc2[nH]1    CC(C)c1nc2[c]cc(S(C)(=O)=O)cc2[nH]1 + [H]    481
trifluoromethyl  CC(C)c1nc2ccc(C(F)(F)F)cc2[nH]1      CC(C)c1nc2[c]cc(C(F)(F)F)cc2[nH]1 + [H]      481
cyano            CC(C)c1nc2ccc(C#N)cc2[nH]1           CC(C)c1nc2[c]cc(C#N)cc2[nH]1 + [H]           481
nitro            CC(C)c1nc2ccc([N+](=O)[O-])cc2[nH]1  CC(C)c1nc2[c]cc([N+](=O)[O-])cc2[nH]1 + [H]  482

Deprotonation enthalpy

substituent                molecule                     product                          deprotonation enthalpy (kJ/mol)
methylsulfonyl             CS(=O)(=O)CCC=O              CS(=O)(=O)C[CH-]C=O              1433
carbamoyl                  NC(=O)CCC=O                  NC(=O)C[CH-]C=O                  1453
methylsulfinyl             CS(=O)CCC=O                  CS(=O)C[CH-]C=O                  1455
trifluoromethoxy           O=CCCOC(F)(F)F               O=C[CH-]COC(F)(F)F               1457
4-nitrophenyl              O=CCCc1ccc([N+](=O)[O-])cc1  O=C[CH-]Cc1ccc([N+](=O)[O-])cc1  1460
acetamido                  CC(=O)NCCC=O                 CC(=O)NC[CH-]C=O                 1467
2-hydroxyethyl             O=CCCCCO                     O=C[CH-]CCCO                     1468
hydroxymethyl              O=CCCCO                      O=C[CH-]CCO                      1470
4-(trifluoromethyl)phenyl  O=CCCc1ccc(C(F)(F)F)cc1      O=C[CH-]Cc1ccc(C(F)(F)F)cc1      1474
4-pyridyl                  O=CCCc1ccncc1                O=C[CH-]Cc1ccncc1                1479
trifluoromethyl            O=CCCC(F)(F)F                O=C[CH-]CC(F)(F)F                1481
methylthio                 CSCCC=O                      CSC[CH-]C=O                      1482
acetyl                     CC(=O)CCC=O                  CC(=O)C[CH-]C=O                  1483
difluoromethyl             O=CCCC(F)F                   O=C[CH-]CC(F)F                   1483
chloromethyl               O=CCCCCl                     O=C[CH-]CCCl                     1488
4-fluorophenyl             O=CCCc1ccc(F)cc1             O=C[CH-]Cc1ccc(F)cc1             1489
hydroxy                    O=CCCO                       O=C[CH-]CO                       1491
dimethylphosphino          CP(C)CCC=O                   CP(C)C[CH-]C=O                   1493
2-oxopropyl                CC(=O)CCCC=O                 CC(=O)CC[CH-]C=O                 1496
methoxy                    COCCC=O                      COC[CH-]C=O                      1496
2-thienyl                  O=CCCc1cccs1                 O=C[CH-]Cc1cccs1                 1497
fluoromethyl               O=CCCCF                      O=C[CH-]CCF                      1499
phenyl                     O=CCCc1ccccc1                O=C[CH-]Cc1ccccc1                1500
silyl                      O=CCC[SiH3]                  O=C[CH-]C[SiH3]                  1502
aminomethyl                NCCCC=O                      NCC[CH-]C=O                      1504
2-furyl                    O=CCCc1ccco1                 O=C[CH-]Cc1ccco1                 1506
dimethylamino              CN(C)CCC=O                   CN(C)C[CH-]C=O                   1506
benzyl                     O=CCCCc1ccccc1               O=C[CH-]CCc1ccccc1               1506
ethynyl                    C#CCCC=O                     C#CC[CH-]C=O                     1507
isopropenyl                C=C(C)CCC=O                  C=C(C)C[CH-]C=O                  1507
trimethylsilyl             C[Si](C)(C)CCC=O             C[Si](C)(C)C[CH-]C=O             1507
methoxycarbonyl            COC(=O)CCC=O                 COC(=O)C[CH-]C=O                 1509
tert-butyl                 CC(C)(C)CCC=O                CC(C)(C)C[CH-]C=O                1509
amino                      NCCC=O                       NC[CH-]C=O                       1510
propargyl                  C#CCCCC=O                    C#CCC[CH-]C=O                    1511
allyl                      C=CCCCC=O                    C=CCC[CH-]C=O                    1515
cyclopropyl                O=CCCC1CC1                   O=C[CH-]CC1CC1                   1520
ethyl                      CCCCC=O                      CCC[CH-]C=O                      1522
methyl                     CCCC=O                       CC[CH-]C=O                       1527
H                          CCC=O (propanal)             C[CH-]C=O                        1535